Conformers (calculated, gas phase, atoms numbered as in the SMILES, hydrogens last, ±0.004 eV):

C=CN1CCC[C@@]2(C(C)=O)[C@@H](C(N)=O)[C@@H]12

conformer: shape | energy above the lowest (eV)
1: C1-C2-N3-C4 179°; C6-C7-C8-C9 13°; C7-C11-C12-N13 131°; C11-C12-N13-H29 -179° | 0.000
2: C1-C2-N3-C4 -162°; C6-C7-C8-C9 -14°; C7-C11-C12-N13 -146°; C11-C12-N13-H29 -14° | 0.058
3: C1-C2-N3-C4 -157°; C6-C7-C8-C9 -2°; C7-C11-C12-N13 123°; C11-C12-N13-H29 175° | 0.059

C=CN1CCC[C@@]2(C(C)=O)[C@@H]1[C@@H]2C(N)=O

1: C1-C2-N3-C4 161°; C6-C7-C8-C9 114°; C11-C12-C13-N14 148°; C12-C13-N14-H30 175° | 0.000
2: C1-C2-N3-C4 162°; C6-C7-C8-C9 -74°; C11-C12-C13-N14 134°; C12-C13-N14-H30 -17° | 0.036
3: C1-C2-N3-C4 5°; C6-C7-C8-C9 112°; C11-C12-C13-N14 150°; C12-C13-N14-H30 173° | 0.074
4: C1-C2-N3-C4 5°; C6-C7-C8-C9 -32°; C11-C12-C13-N14 -19°; C12-C13-N14-H30 -174°; hydrogen bond N14-H···O10 2.02 Å | 0.105

C=CN1CCC[C@@]2(/N=N/c3ccccc3)OC[C@H]2C1

1: C1-C2-N3-C4 -172°; C6-C7-N8-N9 -89°; N8-N9-C10-C11 -179° | 0.000
2: C1-C2-N3-C4 0°; C6-C7-N8-N9 -90°; N8-N9-C10-C11 178° | 0.013
3: C1-C2-N3-C4 -174°; C6-C7-N8-N9 123°; N8-N9-C10-C11 -4° | 0.048
4: C1-C2-N3-C4 0°; C6-C7-N8-N9 121°; N8-N9-C10-C11 174° | 0.057
5: C1-C2-N3-C4 -163°; C6-C7-N8-N9 -106°; N8-N9-C10-C11 3° | 0.061

C=CN1CCC[C@@H]2[C@@H]3CCC[C@H]3[C@@H](C(=O)c3cnc[nH]3)CC[C@H]21

1: C1-C2-N3-C4 11°; C12-C13-C14-O15 106°; C13-C14-C16-C17 -3° | 0.000
2: C1-C2-N3-C4 13°; C12-C13-C14-O15 81°; C13-C14-C16-C17 -3° | 0.066
3: C1-C2-N3-C4 14°; C12-C13-C14-O15 81°; C13-C14-C16-C17 176° | 0.105
4: C1-C2-N3-C4 14°; C12-C13-C14-O15 39°; C13-C14-C16-C17 4° | 0.106
5: C1-C2-N3-C4 14°; C12-C13-C14-O15 27°; C13-C14-C16-C17 -177° | 0.132

C=CN1CCC[C@@H]2[C@@H]3CCC[C@H]3[C@H](C(=O)c3cnc[nH]3)CC[C@H]21

1: C1-C2-N3-C4 144°; C12-C13-C14-O15 -66°; C13-C14-C16-C17 0° | 0.000
2: C1-C2-N3-C4 144°; C12-C13-C14-O15 -42°; C13-C14-C16-C17 -4° | 0.003
3: C1-C2-N3-C4 145°; C12-C13-C14-O15 118°; C13-C14-C16-C17 -1° | 0.032
4: C1-C2-N3-C4 -21°; C12-C13-C14-O15 -41°; C13-C14-C16-C17 -3° | 0.079

C=CN1CCC[C@@H]2C[C@@H](CN[C@@H]3C[C@@H]3CCO)C[C@@H]21

1: C1-C2-N3-C4 -5°; C8-C9-C10-N11 -162°; C9-C10-N11-C12 -59°; C10-N11-C12-C13 -79°; C13-C14-C15-C16 -3°; hydrogen bond O17-H···N11 1.84 Å | 0.000
2: C1-C2-N3-C4 153°; C8-C9-C10-N11 -174°; C9-C10-N11-C12 -178°; C10-N11-C12-C13 -96°; C13-C14-C15-C16 -160°; hydrogen bond N11-H···O17 2.24 Å | 0.000
3: C1-C2-N3-C4 153°; C8-C9-C10-N11 -58°; C9-C10-N11-C12 -59°; C10-N11-C12-C13 -81°; C13-C14-C15-C16 79° | 0.090
4: C1-C2-N3-C4 153°; C8-C9-C10-N11 -57°; C9-C10-N11-C12 -58°; C10-N11-C12-C13 -78°; C13-C14-C15-C16 84° | 0.129
5: C1-C2-N3-C4 154°; C8-C9-C10-N11 47°; C9-C10-N11-C12 84°; C10-N11-C12-C13 -105°; C13-C14-C15-C16 82° | 0.153